**Bond strengths (calculated, gas phase, 298.15 K, some bonds left out, from a machine-learned potential, ±0.02 eV)**

CN(C)CC=CC(F)(F)F

bond	radicals formed	bond dissociation enthalpy (eV)
C-N	[CH3] (methyl radical) + C[N]CC=CC(F)(F)F	3.403
C-N	C[N]C + [CH2]C=CC(F)(F)F	2.847
C-C	[CH2]N(C)C + [CH]=CC(F)(F)F	4.125
C-C	[CH]=CCN(C)C + F[C](F)F	4.773
C-F	CN(C)CC=C[C](F)F + [F] (fluorine atom)	5.051
C-H	[CH2]N(C)CC=CC(F)(F)F + [H] (hydrogen atom)	4.033
C-H	CN(C)[CH]C=CC(F)(F)F + [H] (hydrogen atom)	3.339
C-H	CN(C)C[C]=CC(F)(F)F + [H] (hydrogen atom)	4.799
C-H	CN(C)CC=[C]C(F)(F)F + [H] (hydrogen atom)	4.934

O=[N+]([O-])C12CCCCCC1NCCC2

bond	radicals formed	bond dissociation enthalpy (eV)
C-H	O=[N+]([O-])C12[CH]CCCCC1NCCC2 + [H] (hydrogen atom)	4.186
C-H	O=[N+]([O-])C12C[CH]CCCC1NCCC2 + [H] (hydrogen atom)	4.232
C-H	O=[N+]([O-])C12CC[CH]CCC1NCCC2 + [H] (hydrogen atom)	4.191
C-H	O=[N+]([O-])C12CCC[CH]CC1NCCC2 + [H] (hydrogen atom)	4.187
C-H	O=[N+]([O-])C12CCCC[CH]C1NCCC2 + [H] (hydrogen atom)	4.235
C-H	O=[N+]([O-])C12CCCCC[C]1NCCC2 + [H] (hydrogen atom)	3.759
N-H	O=[N+]([O-])C12CCCCCC1[N]CCC2 + [H] (hydrogen atom)	4.224
C-H	O=[N+]([O-])C12CC[CH]NC1CCCCC2 + [H] (hydrogen atom)	4.030
C-H	O=[N+]([O-])C12C[CH]CNC1CCCCC2 + [H] (hydrogen atom)	4.354
C-H	O=[N+]([O-])C12[CH]CCNC1CCCCC2 + [H] (hydrogen atom)	4.284

CC(=O)c1nccc(C(N)=O)n1

bond	radicals formed	bond dissociation enthalpy (eV)
C-C	[CH3] (methyl radical) + NC(=O)c1ccnc([C]=O)n1	3.805
C-C	C[C]=O (acetyl radical) + NC(=O)c1ccn[c]n1	4.000
C-C	CC(=O)c1n[c]ccn1 + N[C]=O	4.302
C-N	CC(=O)c1nccc([C]=O)n1 + [NH2] (amino radical)	4.664
C-H	[CH2]C(=O)c1nccc(C(N)=O)n1 + [H] (hydrogen atom)	4.138
C-H	CC(=O)c1n[c]cc(C(N)=O)n1 + [H] (hydrogen atom)	4.676
C-H	CC(=O)c1nc[c]c(C(N)=O)n1 + [H] (hydrogen atom)	5.079
N-H	CC(=O)c1nccc(C([NH])=O)n1 + [H] (hydrogen atom)	5.104

CSCC(=O)Nc1cccc(S(C)(=O)=O)c1

bond	radicals formed	bond dissociation enthalpy (eV)
C-S	[CH3] (methyl radical) + CS(=O)(=O)c1cccc(NC(=O)C[S])c1	3.256
C-S	C[S] + [CH2]C(=O)Nc1cccc(S(C)(=O)=O)c1	3.106
C-C	[CH2]SC + CS(=O)(=O)c1cccc(N[C]=O)c1	3.571
C-N	CSC[C]=O + CS(=O)(=O)c1cccc([NH])c1	3.777
C-N	CSCC([NH])=O + CS(=O)(=O)c1c[c]ccc1	4.892
C-S	CSCC(=O)Nc1c[c]ccc1 + C[S](=O)=O	3.605
C-S	CSCC(=O)Nc1cccc([S](=O)=O)c1 + [CH3] (methyl radical)	3.118
C-H	[CH2]SCC(=O)Nc1cccc(S(C)(=O)=O)c1 + [H] (hydrogen atom)	4.129
C-H	CS[CH]C(=O)Nc1cccc(S(C)(=O)=O)c1 + [H] (hydrogen atom)	3.865
N-H	CSCC(=O)[N]c1cccc(S(C)(=O)=O)c1 + [H] (hydrogen atom)	4.404
C-H	CSCC(=O)Nc1[c]ccc(S(C)(=O)=O)c1 + [H] (hydrogen atom)	4.927
C-H	CSCC(=O)Nc1c[c]cc(S(C)(=O)=O)c1 + [H] (hydrogen atom)	4.902
C-H	CSCC(=O)Nc1cc[c]c(S(C)(=O)=O)c1 + [H] (hydrogen atom)	4.989
C-H	[CH2]S(=O)(=O)c1cccc(NC(=O)CSC)c1 + [H] (hydrogen atom)	4.530
C-H	CSCC(=O)Nc1[c]c(S(C)(=O)=O)ccc1 + [H] (hydrogen atom)	4.993

c1ccc2cc(CCCC3CC(COc4ncon4)C3)ccc2c1

bond	radicals formed	bond dissociation enthalpy (eV)
C-C	[c]1ccc2ccccc2c1 + [CH2]CCC1CC(COc2ncon2)C1	4.527
C-C	[CH2]c1ccc2ccccc2c1 + [CH2]CC1CC(COc2ncon2)C1	3.383
C-C	[CH2]Cc1ccc2ccccc2c1 + [CH2]C1CC(COc2ncon2)C1	3.901
C-C	[CH2]CCc1ccc2ccccc2c1 + [CH]1CC(COc2ncon2)C1	3.965
C-C	[CH]1CC(CCCc2ccc3ccccc3c2)C1 + [CH2]Oc1ncon1	4.023
C-O	[CH2]C1CC(CCCc2ccc3ccccc3c2)C1 + [O]c1ncon1	3.263
C-O	[O]CC1CC(CCCc2ccc3ccccc3c2)C1 + [c]1ncon1	4.871
C-H	[c]1ccc2cc(CCCC3CC(COc4ncon4)C3)ccc2c1 + [H] (hydrogen atom)	4.881
C-H	[c]1ccc2ccc(CCCC3CC(COc4ncon4)C3)cc2c1 + [H] (hydrogen atom)	4.881
C-H	[c]1cccc2ccc(CCCC3CC(COc4ncon4)C3)cc12 + [H] (hydrogen atom)	4.901
C-H	[c]1c(CCCC2CC(COc3ncon3)C2)ccc2ccccc12 + [H] (hydrogen atom)	4.898
C-H	[CH](CCC1CC(COc2ncon2)C1)c1ccc2ccccc2c1 + [H] (hydrogen atom)	3.836
C-H	[CH](Cc1ccc2ccccc2c1)CC1CC(COc2ncon2)C1 + [H] (hydrogen atom)	4.245
C-H	[CH](CCc1ccc2ccccc2c1)C1CC(COc2ncon2)C1 + [H] (hydrogen atom)	4.160
C-H	c1ccc2cc(CCC[C]3CC(COc4ncon4)C3)ccc2c1 + [H] (hydrogen atom)	4.114
C-H	[CH]1C(CCCc2ccc3ccccc3c2)CC1COc1ncon1 + [H] (hydrogen atom)	4.345
C-H	c1ccc2cc(CCCC3C[C](COc4ncon4)C3)ccc2c1 + [H] (hydrogen atom)	4.190
C-H	[CH](Oc1ncon1)C1CC(CCCc2ccc3ccccc3c2)C1 + [H] (hydrogen atom)	4.210
C-H	[c]1nc(OCC2CC(CCCc3ccc4ccccc4c3)C2)no1 + [H] (hydrogen atom)	5.088
C-H	[c]1cc2ccccc2cc1CCCC1CC(COc2ncon2)C1 + [H] (hydrogen atom)	4.865
C-H	[c]1cc(CCCC2CC(COc3ncon3)C2)cc2ccccc12 + [H] (hydrogen atom)	4.910
C-H	[c]1cccc2cc(CCCC3CC(COc4ncon4)C3)ccc12 + [H] (hydrogen atom)	4.929

C1NC2CCSC2O1

bond	radicals formed	bond dissociation enthalpy (eV)
C-H	[CH]1NC2CCSC2O1 + [H] (hydrogen atom)	3.926
N-H	C1[N]C2CCSC2O1 + [H] (hydrogen atom)	3.870
C-H	C1N[C]2CCSC2O1 + [H] (hydrogen atom)	4.050
C-H	[CH]1CSC2OCNC12 + [H] (hydrogen atom)	4.156
C-H	[CH]1CC2NCOC2S1 + [H] (hydrogen atom)	3.856
C-H	C1NC2CCS[C]2O1 + [H] (hydrogen atom)	3.997

CP(C)COS(C)(=O)=O

bond	radicals formed	bond dissociation enthalpy (eV)
C-P	[CH3] (methyl radical) + C[P]COS(C)(=O)=O	3.312
C-P	C[P]C + [CH2]OS(C)(=O)=O	3.149
C-O	[CH2]P(C)C + CS([O])(=O)=O	3.540
O-S	CP(C)C[O] + C[S](=O)=O	3.210
C-S	CP(C)CO[S](=O)=O + [CH3] (methyl radical)	3.383
C-H	[CH2]P(C)COS(C)(=O)=O + [H] (hydrogen atom)	4.278
C-H	CP(C)[CH]OS(C)(=O)=O + [H] (hydrogen atom)	4.167
C-H	[CH2]S(=O)(=O)OCP(C)C + [H] (hydrogen atom)	4.529